Proton affinities, computed (gas phase, 298.15 K, machine-learned potential, ±1.9 kJ/mol)

OB(O)C1CCSC1

ion formed,atom,proton affinity (kJ/mol)
OB(O)C1CC[SH+]C1,S,873
OB([OH2+])C1CCSC1,O,751

C=CCCN(C)C=C

ion formed,atom,proton affinity (kJ/mol)
C=CCC[NH+](C)C=C,N,939

NC(=O)NF

ion formed,atom,proton affinity (kJ/mol)
NC(=[OH+])NF,O,832

O=[N+]([O-])c1csc(F)n1

ion formed,atom,proton affinity (kJ/mol)
O=[N+]([O-])c1csc(F)[nH+]1,N,805

NCc1cocc1F

ion formed,atom,proton affinity (kJ/mol)
[NH3+]Cc1cocc1F,N,907

C=C(C)C=[O+][O-]

ion formed,atom,proton affinity (kJ/mol)
C=C(C)C=[OH+2][O-],O,631

ClCc1ccno1

ion formed,atom,proton affinity (kJ/mol)
ClCc1cc[nH+]o1,N,848

C=CCC(N)C[SiH3]

ion formed,atom,proton affinity (kJ/mol)
C=CCC([NH3+])C[SiH3],N,937

O=Cc1cncc(S)c1

ion formed,atom,proton affinity (kJ/mol)
O=Cc1c[nH+]cc(S)c1,N,900
[OH+]=Cc1cncc(S)c1,O,809
O=Cc1cncc([SH2+])c1,S,736

NC1(Br)CCCN1

ion formed,atom,proton affinity (kJ/mol)
NC1(Br)CCC[NH2+]1,N,917
[NH3+]C1(Br)CCCN1,N,894